Reaction thermochemistry, computed (gas phase, 298.15 K, from a machine-learned potential, ±0.03 eV):

reaction,type,reaction enthalpy (eV)
CS(=O)(=O)CNc1cccc(CO)c1 + ClCl → CS(=O)(=O)CNc1ccc(Cl)c(CO)c1 + Cl,chlorination of the aromatic ring,-1.284
CS(=O)(=O)CNc1cccc(CO)c1 → CS(=O)(=O)CNc1cccc(C=O)c1 + [H][H],loss of hydrogen from the alcohol,0.596
CS(=O)(=O)CNc1cccc(CO)c1 + O[N+](=O)[O-] → CS(=O)(=O)CNc1cccc(CO)c1[N+](=O)[O-] + O,nitration of the aromatic ring with nitric acid,-1.192
CS(=O)(=O)CNc1cccc(CO)c1 + O[N+](=O)[O-] → CS(=O)(=O)CNc1cc(CO)ccc1[N+](=O)[O-] + O,nitration of the aromatic ring with nitric acid,-1.330
COC(=O)NC(=O)NC(C)=O + O → CC(=O)NC(N)=O + COC(=O)O,hydrolysis of the C(=O)-N bond,-0.039
COC(=O)NC(=O)NC(C)=O + C → CC + COC(=O)NC(=O)NC=O,exchange of groups with methane,0.357
COC(=O)NC(=O)NC(C)=O + ClCl → CC(=O)NC(=O)NC(=O)OCCl + Cl,chlorination of a saturated carbon,-1.183